# Calculated bonds broken and formed (gas phase, 298.15 K, bond dissociation enthalpies in kcal/mol, from a machine-learned potential, ±0.5 kcal/mol)

COC(=O)c1ccccc1-c1ccccc1 + hydrogen ([H][H]) -> benzene (c1ccccc1) + methoxycarbonylbenzene (COC(=O)c1ccccc1); broken C-C in COC(=O)c1ccccc1-c1ccccc1 115.0, H-H in hydrogen ([H][H]) 104.1; formed C-H in benzene (c1ccccc1) 112.6, C-H in methoxycarbonylbenzene (COC(=O)c1ccccc1) 113.7; ΔH 219.1 - 226.3 = -7.2 kcal/mol

NC(=O)CF + hydrogen chloride (Cl) -> FCCl + formamide (NC=O); broken C-C in NC(=O)CF 88.7, Cl-H in hydrogen chloride (Cl) 103.0; formed C-Cl in FCCl 84.9, C-H in formamide (NC=O) 93.8; ΔH 191.7 - 178.7 = 13.0 kcal/mol